# Computed enthalpies of homolysis (gas phase, 298.15 K, some bonds left out, ±1.8 kJ/mol)

## OC1CCCC(O)O1

bond	radicals formed	enthalpy of homolysis (kJ/mol)
C-O	hydroxyl radical, [OH] + OC1CCC[CH]O1	416
O-H	[O]C1CCCC(O)O1 + hydrogen atom, [H]	441
C-H	O[C]1CCCC(O)O1 + hydrogen atom, [H]	396
C-H	OC1[CH]CCC(O)O1 + hydrogen atom, [H]	420
C-H	OC1C[CH]CC(O)O1 + hydrogen atom, [H]	415

## COC(Br)CO

bond	radicals formed	enthalpy of homolysis (kJ/mol)
C-O	methyl radical, [CH3] + [O]C(Br)CO	354
C-O	methoxy radical, C[O] + OC[CH]Br	377
C-Br	CO[CH]CO + bromine atom, [Br]	296
C-C	CO[CH]Br + [CH2]O	365
C-O	[CH2]C(Br)OC + hydroxyl radical, [OH]	389
C-H	[CH2]OC(Br)CO + hydrogen atom, [H]	413
C-H	CO[C](Br)CO + hydrogen atom, [H]	408
O-H	COC(Br)C[O] + hydrogen atom, [H]	448